Conformers (computed, isolated molecules, atoms numbered as in the SMILES, hydrogens last, ±0.1 kcal/mol)

C#C[C@@H]1C[C@@H]1C(=O)O

| conformer | shape | energy above the lowest (kcal/mol) |
| --- | --- | --- |
| 1 | C4-C5-C6-O7 -13°; C5-C6-O8-H14 179° | 0.00 |
| 2 | C4-C5-C6-O7 166°; C5-C6-O8-H14 -177° | 0.98 |
| 3 | C4-C5-C6-O7 125°; C5-C6-O8-H14 -15° | 3.68 |
| 4 | C4-C5-C6-O7 55°; C5-C6-O8-H14 15° | 6.47 |

14
C#C[C@@H]1C[C@@H]1C(=O)O conformer 1, 0.00 kcal/mol
C -0.0463 0.8086 2.5740
C 0.2568 0.8858 1.4105
C 0.6390 0.9859 0.0286
C -0.3954 1.1268 -1.0461
C 0.3631 -0.1610 -0.9449
C -0.3581 -1.3457 -0.4283
O -1.4286 -1.3334 0.1193
O 0.3451 -2.4778 -0.6398
H -0.3272 0.7367 3.5947
H 1.5834 1.4812 -0.1435
H -1.4248 1.0811 -0.7260
H -0.1714 1.7756 -1.8775
H 1.1489 -0.3696 -1.6527
H -0.1845 -3.1942 -0.2682

14
C#C[C@@H]1C[C@@H]1C(=O)O conformer 2, 0.98 kcal/mol
C 1.3693 -1.9034 -1.2201
C 0.4889 -1.4593 -0.5273
C -0.5662 -0.9693 0.3176
C -1.5247 0.0767 -0.1685
C -0.5327 0.4451 0.8958
C 0.6127 1.3401 0.6178
O 1.2838 1.8553 1.4748
O 0.8360 1.5321 -0.6963
H 2.1458 -2.2870 -1.8334
H -0.9632 -1.7034 1.0036
H -1.3421 0.4740 -1.1538
H -2.5576 -0.0131 0.1285
H -0.8756 0.5277 1.9146
H 1.6255 2.0843 -0.7532

14
C#C[C@@H]1C[C@@H]1C(=O)O conformer 3, 3.68 kcal/mol
C -0.6828 -1.8013 1.7376
C -0.8728 -0.9097 0.9467
C -1.0733 0.1494 -0.0058
C -0.5085 0.0160 -1.3919
C 0.0687 1.0486 -0.4606
C 1.4925 0.9518 -0.0146
O 2.2520 1.8653 -0.1819
O 1.9186 -0.2020 0.5286
H -0.5268 -2.5840 2.4386
H -2.0217 0.6573 0.0866
H -1.1047 0.3654 -2.2193
H 0.0935 -0.8596 -1.5827
H -0.2081 2.0730 -0.6521
H 1.1734 -0.7703 0.7708

14
C#C[C@@H]1C[C@@H]1C(=O)O conformer 4, 6.47 kcal/mol
C -2.1480 -0.5557 -1.2863
C -0.9565 -0.5030 -1.1077
C 0.4583 -0.3942 -0.8732
C 1.0843 -1.1272 0.2947
C 0.9643 0.3551 0.3462
C 0.0284 0.9888 1.3381
O 0.0739 0.7744 2.5148
O -0.8397 1.8891 0.8342
H -3.1963 -0.6224 -1.4403
H 1.0614 -0.2993 -1.7643
H 0.4130 -1.6874 0.9270
H 2.0602 -1.5599 0.1436
H 1.8635 0.9377 0.1977
H -0.8667 1.8040 -0.1245

O=C(O)[C@@H]1CCN(C2CC2)C(=O)C1

| conformer | shape | energy above the lowest (kcal/mol) |
| --- | --- | --- |
| 1 | O1-C2-O3-H14 -1°; O1-C2-C4-C5 100°; C6-N7-C8-C9 -136° | 0.00 |
| 2 | O1-C2-O3-H14 1°; O1-C2-C4-C5 -3°; C6-N7-C8-C9 136° | 0.62 |
| 3 | O1-C2-O3-H14 -1°; O1-C2-C4-C5 -127°; C6-N7-C8-C9 128° | 1.46 |
| 4 | O1-C2-O3-H14 2°; O1-C2-C4-C5 9°; C6-N7-C8-C9 -60° | 1.96 |